## Effects of one substituent (calculated, gas phase, 298.15 K, machine-learned potential, ±0.5 kcal/mol)

### Bond dissociation enthalpy

substituent	molecule	product	bond dissociation enthalpy (kcal/mol)
vinyl	C=CCC(C)(OC)OC	[CH2]C=C + CO[C](C)OC	73.2
phenyl	COC(C)(Cc1ccccc1)OC	CO[C](C)OC + [CH2]c1ccccc1	75.6
ethynyl	C#CCC(C)(OC)OC	C#C[CH2] + CO[C](C)OC	76.9
methoxycarbonyl	COC(=O)CC(C)(OC)OC	[CH2]C(=O)OC + CO[C](C)OC	83.3
hydroxy	COC(C)(CO)OC	CO[C](C)OC + [CH2]O	85.3
allyl	C=CCCC(C)(OC)OC	[CH2]CC=C + CO[C](C)OC	87.4
H	COC(C)(C)OC	CO[C](C)OC + [CH3]	88.1

substituent	molecule	product	bond dissociation enthalpy (kcal/mol)
H	CSSCC(=O)O	C[S] + O=C(O)C[S]	65.6
methyl	CCSSCC(=O)O	CC[S] + O=C(O)C[S]	66.8
isopropyl	CC(C)CSSCC(=O)O	CC(C)C[S] + O=C(O)C[S]	66.8
methylsulfinyl	CS(=O)CSSCC(=O)O	CS(=O)C[S] + O=C(O)C[S]	68.2
methylsulfonyl	CS(=O)(=O)CSSCC(=O)O	CS(=O)(=O)C[S] + O=C(O)C[S]	68.3
4-nitrophenyl	O=C(O)CSSCc1ccc([N+](=O)[O-])cc1	O=C(O)C[S] + O=[N+]([O-])c1ccc(C[S])cc1	69.3

### Proton affinity

substituent	molecule	product	proton affinity (kcal/mol)
H	O=C(O)CNc1ccc([N+](=O)[O-])cc1	O=C(O)C[NH2+]c1ccc([N+](=O)[O-])cc1	204.5
ethynyl	C#CC(Nc1ccc([N+](=O)[O-])cc1)C(=O)O	C#CC([NH2+]c1ccc([N+](=O)[O-])cc1)C(=O)O	205.9
acetamido	CC(=O)NC(Nc1ccc([N+](=O)[O-])cc1)C(=O)O	CC(=O)NC([NH2+]c1ccc([N+](=O)[O-])cc1)C(=O)O	208.1
methoxycarbonyl	COC(=O)C(Nc1ccc([N+](=O)[O-])cc1)C(=O)O	COC(=O)C([NH2+]c1ccc([N+](=O)[O-])cc1)C(=O)O	210.5
propargyl	C#CCC(Nc1ccc([N+](=O)[O-])cc1)C(=O)O	C#CCC([NH2+]c1ccc([N+](=O)[O-])cc1)C(=O)O	211.4
methoxymethyl	COCC(Nc1ccc([N+](=O)[O-])cc1)C(=O)O	COCC([NH2+]c1ccc([N+](=O)[O-])cc1)C(=O)O	214.3